A distorted molecule, calculated positions (pm) and forces (nN, ±0.014). Atoms in the order of the SMILES, hydrogens last

C/N=C(/F)CC(C)C

Energy above the relaxed shape: 455 zJ

atom x y z Fx Fy Fz
C1 153.9 -50.5 -207.5 10.701 4.504 0.334
N2 25.7 -49.2 -239.5 -11.653 1.280 0.901
C3 -64.7 9.7 -163.1 16.488 -2.700 -1.225
F4 -182.8 -4.0 -187.6 -9.860 -0.710 -2.415
C5 -33.3 80.6 -38.1 -3.428 3.785 0.283
C6 -85.3 -0.6 80.5 2.209 3.946 1.565
C7 7.9 -112.6 108.9 -1.095 -5.770 -2.677
C8 -87.0 97.7 201.1 5.006 -3.481 6.911
H9 192.3 25.8 -126.3 -1.196 -2.659 -1.452
H10 216.8 -12.6 -296.7 -1.412 -0.894 1.448
H11 198.7 -148.5 -192.3 -0.565 -0.327 0.671
H12 -101.8 171.3 -51.5 1.359 -1.092 1.004
H13 67.7 122.0 -16.9 -1.107 -1.206 -0.966
H14 -184.6 -35.9 62.8 -1.091 -0.270 -0.223
H15 -38.3 -169.8 192.0 1.361 0.390 -0.193
H16 110.1 -77.4 129.6 -0.647 -0.678 -0.134
H17 4.3 -198.6 15.0 0.751 4.112 3.882
H18 -145.7 182.5 194.4 -2.003 2.584 -1.042
H19 -125.0 42.4 302.9 1.385 1.768 -3.907
H20 30.3 144.2 243.4 -5.205 -2.580 -2.761